Conformers, calculated (isolated molecules, atoms numbered as in the SMILES, hydrogens last, ±0.1 kcal/mol)

**C=C/C=C(/C(=O)C(F)F)C1CCC1**

conformer,shape,relative energy (kcal/mol)
1,C1-C2-C3-C4 180°; C3-C4-C5-O6 166°; C4-C5-C7-F8 -52°; C3-C4-C10-C11 135°,0.00
2,C1-C2-C3-C4 180°; C3-C4-C5-O6 -28°; C4-C5-C7-F8 97°; C3-C4-C10-C11 140°,2.68
3,C1-C2-C3-C4 42°; C3-C4-C5-O6 163°; C4-C5-C7-F8 -50°; C3-C4-C10-C11 30°,3.59
4,C1-C2-C3-C4 179°; C3-C4-C5-O6 21°; C4-C5-C7-F8 166°; C3-C4-C10-C11 57°,4.38

**C=C/C=C(\C(=O)C(F)F)C1CCC1**

conformer,shape,relative energy (kcal/mol)
1,C1-C2-C3-C4 179°; C3-C4-C5-O6 37°; C4-C5-C7-F8 45°; C3-C4-C10-C11 -112°,0.00
2,C1-C2-C3-C4 180°; C3-C4-C5-O6 -34°; C4-C5-C7-F8 68°; C3-C4-C10-C11 -100°,1.06
3,C1-C2-C3-C4 180°; C3-C4-C5-O6 -24°; C4-C5-C7-F8 -41°; C3-C4-C10-C11 24°,2.21
4,C1-C2-C3-C4 -180°; C3-C4-C5-O6 -31°; C4-C5-C7-F8 -42°; C3-C4-C10-C11 -63°,2.43
5,C1-C2-C3-C4 179°; C3-C4-C5-O6 46°; C4-C5-C7-F8 -1°; C3-C4-C10-C11 -41°,3.87